# Computed conformers (gas phase, atoms numbered as in the SMILES, hydrogens last, machine-learned potential, ±0.4 kJ/mol)

## C#CCC(=O)N=C

conformer: shape | ΔE (kJ/mol)
1: C2-C3-C4-O5 -122°; C3-C4-N6-C7 -110° | 0.00
2: C2-C3-C4-O5 0°; C3-C4-N6-C7 179° | 7.20

12
C#CCC(=O)N=C conformer 1, 0.00 kJ/mol
C 0.104 -1.248 2.009
C -0.192 -0.210 1.474
C -0.517 1.039 0.792
C 0.062 1.067 -0.615
O 0.828 1.915 -0.994
N -0.457 0.070 -1.457
C 0.297 -0.886 -1.808
H 0.355 -2.159 2.492
H -0.112 1.892 1.330
H -1.600 1.147 0.720
H 1.327 -0.983 -1.465
H -0.095 -1.643 -2.478

12
C#CCC(=O)N=C conformer 2, 7.20 kJ/mol
C 0.734 0.168 -3.084
C 0.181 -0.127 -2.057
C -0.488 -0.489 -0.817
C 0.104 0.148 0.417
O 1.040 0.899 0.424
N -0.622 -0.277 1.597
C -0.173 0.208 2.685
H 1.224 0.433 -3.987
H -0.474 -1.569 -0.659
H -1.545 -0.214 -0.842
H 0.683 0.882 2.711
H -0.664 -0.062 3.612

## C#CCC(=O)/N=C/C(C)C

1: C2-C3-C4-O5 -127°; C3-C4-N6-C7 -116°; N6-C7-C8-C9 122° | 0.00
2: C2-C3-C4-O5 -8°; C3-C4-N6-C7 -137°; N6-C7-C8-C9 -3° | 2.33
3: C2-C3-C4-O5 -11°; C3-C4-N6-C7 -138°; N6-C7-C8-C9 -123° | 2.38
4: C2-C3-C4-O5 104°; C3-C4-N6-C7 -137°; N6-C7-C8-C9 -119° | 6.76
5: C2-C3-C4-O5 0°; C3-C4-N6-C7 -179°; N6-C7-C8-C9 119° | 7.29

## C#CCC(=O)/N=C/CC#N

1: C2-C3-C4-O5 -128°; C3-C4-N6-C7 -104°; N6-C7-C8-C9 -125° | 0.00
2: C2-C3-C4-O5 -8°; C3-C4-N6-C7 -135°; N6-C7-C8-C9 -128° | 4.27
3: C2-C3-C4-O5 -108°; C3-C4-N6-C7 134°; N6-C7-C8-C9 131° | 7.34
4: C2-C3-C4-O5 0°; C3-C4-N6-C7 -180°; N6-C7-C8-C9 0° | 9.50

16
C#CCC(=O)/N=C/CC#N conformer 1, 0.00 kJ/mol
C 0.381 2.127 1.404
C 0.037 2.100 0.250
C -0.356 1.998 -1.152
C 0.018 0.644 -1.737
O 0.639 0.511 -2.759
N -0.512 -0.442 -1.017
C 0.256 -1.110 -0.267
C -0.274 -2.286 0.507
C 0.018 -2.140 1.933
N 0.264 -1.997 3.053
H 0.674 2.157 2.425
H 0.126 2.761 -1.757
H -1.438 2.116 -1.240
H 1.314 -0.873 -0.146
H -1.348 -2.364 0.352
H 0.199 -3.202 0.150

16
C#CCC(=O)/N=C/CC#N conformer 2, 4.27 kJ/mol
C 1.120 0.117 -4.140
C 0.454 0.201 -3.141
C -0.346 0.313 -1.931
C 0.090 -0.623 -0.824
O 0.915 -1.490 -0.926
N -0.660 -0.404 0.369
C 0.017 -0.360 1.441
C -0.671 -0.219 2.768
C -0.105 0.884 3.545
N 0.362 1.760 4.137
H 1.710 0.037 -5.018
H -0.323 1.332 -1.539
H -1.397 0.097 -2.133
H 1.106 -0.442 1.443
H -1.736 -0.060 2.612
H -0.537 -1.141 3.337

16
C#CCC(=O)/N=C/CC#N conformer 3, 7.34 kJ/mol
C 1.434 2.490 2.393
C 1.143 2.293 1.242
C 0.814 2.041 -0.158
C 1.081 0.596 -0.532
O 1.988 0.248 -1.243
N 0.188 -0.320 0.085
C -0.310 -1.206 -0.673
C -1.191 -2.280 -0.099
C -2.432 -2.420 -0.860
N -3.402 -2.514 -1.480
H 1.687 2.666 3.409
H -0.242 2.259 -0.329
H 1.416 2.668 -0.811
H -0.105 -1.239 -1.744
H -0.657 -3.231 -0.139
H -1.410 -2.051 0.941

16
C#CCC(=O)/N=C/CC#N conformer 4, 9.50 kJ/mol
C 0.239 3.669 2.275
C 0.266 2.511 1.948
C 0.296 1.112 1.551
C -0.058 0.873 0.105
O -0.348 1.726 -0.690
N 0.000 -0.542 -0.196
C -0.284 -0.833 -1.399
C -0.277 -2.247 -1.892
C 0.090 -3.230 -0.877
N 0.374 -4.038 -0.102
H 0.214 4.692 2.557
H -0.391 0.513 2.152
H 1.282 0.672 1.716
H -0.549 -0.064 -2.127
H -1.267 -2.489 -2.286
H 0.412 -2.324 -2.735

## C#CCC(=O)/N=C/CC(=O)O

1: C2-C3-C4-O5 -125°; C3-C4-N6-C7 -105°; N6-C7-C8-C9 -130°; C7-C8-C9-O10 -6°; C8-C9-O11-H18 180° | 0.00
2: C2-C3-C4-O5 -6°; C3-C4-N6-C7 -133°; N6-C7-C8-C9 -126°; C7-C8-C9-O10 -1°; C8-C9-O11-H18 -180° | 2.90
3: C2-C3-C4-O5 -144°; C3-C4-N6-C7 -144°; N6-C7-C8-C9 -21°; C7-C8-C9-O10 -166°; C8-C9-O11-H18 -4°; hydrogen bond O11-H···N6 1.79 Å | 4.86
4: C2-C3-C4-O5 6°; C3-C4-N6-C7 150°; N6-C7-C8-C9 8°; C7-C8-C9-O10 173°; C8-C9-O11-H18 3°; hydrogen bond O11-H···N6 1.77 Å | 7.00

18
C#CCC(=O)/N=C/CC(=O)O conformer 1, 0.00 kJ/mol
C 2.042 0.719 -1.716
C 1.774 1.495 -0.835
C 1.366 2.398 0.237
C -0.084 2.156 0.630
O -0.920 3.023 0.629
N -0.334 0.851 1.083
C -0.944 0.043 0.322
C -1.264 -1.340 0.785
C -0.832 -2.379 -0.214
O -0.387 -2.156 -1.308
O -1.017 -3.621 0.268
H 2.283 0.036 -2.492
H 1.989 2.232 1.118
H 1.456 3.438 -0.065
H -1.259 0.317 -0.685
H -2.344 -1.447 0.919
H -0.798 -1.535 1.749
H -0.727 -4.231 -0.423

18
C#CCC(=O)/N=C/CC(=O)O conformer 2, 2.90 kJ/mol
C 4.683 0.978 0.048
C 3.517 1.017 -0.245
C 2.107 1.066 -0.601
C 1.416 -0.281 -0.546
O 1.962 -1.333 -0.347
N 0.031 -0.168 -0.839
C -0.755 -0.776 -0.046
C -2.225 -0.794 -0.297
C -2.996 -0.304 0.900
O -2.513 0.041 1.945
O -4.320 -0.300 0.661
H 5.712 0.935 0.306
H 1.561 1.750 0.052
H 1.974 1.451 -1.614
H -0.385 -1.307 0.832
H -2.553 -1.815 -0.507
H -2.472 -0.187 -1.165
H -4.744 0.026 1.465

18
C#CCC(=O)/N=C/CC(=O)O conformer 3, 4.86 kJ/mol
C 1.433 -2.353 1.262
C 1.687 -1.852 0.197
C 1.968 -1.225 -1.089
C 0.821 -0.381 -1.603
O 0.534 -0.294 -2.768
N 0.164 0.371 -0.587
C -1.097 0.509 -0.710
C -1.914 1.311 0.246
C -1.376 1.601 1.647
O -2.117 2.017 2.494
O -0.080 1.403 1.873
H 1.220 -2.791 2.206
H 2.207 -1.962 -1.853
H 2.830 -0.559 -0.991
H -1.620 0.044 -1.547
H -2.101 2.284 -0.219
H -2.895 0.856 0.368
H 0.334 1.020 1.072

18
C#CCC(=O)/N=C/CC(=O)O conformer 4, 7.00 kJ/mol
C 1.156 4.060 -1.844
C 0.615 3.022 -1.568
C -0.040 1.766 -1.238
C 0.449 1.142 0.048
O 1.225 1.637 0.817
N -0.174 -0.131 0.279
C 0.522 -0.977 0.932
C 0.020 -2.329 1.307
C -1.309 -2.843 0.759
O -1.636 -3.979 0.960
O -2.076 -1.992 0.080
H 1.636 4.977 -2.082
H 0.091 1.031 -2.035
H -1.119 1.901 -1.135
H 1.531 -0.717 1.258
H -0.058 -2.359 2.398
H 0.777 -3.075 1.064
H -1.609 -1.134 0.001

## C#CCC(=O)/N=C\CC(=O)O

1: C2-C3-C4-O5 -116°; C3-C4-N6-C7 -122°; N6-C7-C8-C9 -101°; C7-C8-C9-O10 -112°; C8-C9-O11-H18 0°; hydrogen bond O11-H···O5 1.80 Å | 0.00
2: C2-C3-C4-O5 -124°; C3-C4-N6-C7 -110°; N6-C7-C8-C9 153°; C7-C8-C9-O10 10°; C8-C9-O11-H18 -179° | 1.98
3: C2-C3-C4-O5 -116°; C3-C4-N6-C7 -105°; N6-C7-C8-C9 129°; C7-C8-C9-O10 -137°; C8-C9-O11-H18 179° | 2.79
4: C2-C3-C4-O5 12°; C3-C4-N6-C7 125°; N6-C7-C8-C9 -149°; C7-C8-C9-O10 -7°; C8-C9-O11-H18 179° | 8.82

18
C#CCC(=O)/N=C\CC(=O)O conformer 1, 0.00 kJ/mol
C -2.316 -1.257 -1.739
C -1.643 -0.273 -1.912
C -0.811 0.918 -2.063
C 0.154 1.015 -0.900
O 0.121 1.931 -0.100
N 1.124 0.020 -0.870
C 1.237 -0.756 0.132
C 0.367 -0.771 1.353
C 1.076 -0.050 2.504
O 1.465 -0.627 3.480
O 1.243 1.264 2.344
H -2.920 -2.120 -1.608
H -1.420 1.818 -2.075
H -0.238 0.857 -2.988
H 2.066 -1.458 0.116
H 0.202 -1.794 1.679
H -0.589 -0.288 1.156
H 0.882 1.571 1.489

18
C#CCC(=O)/N=C\CC(=O)O conformer 2, 1.98 kJ/mol
C -0.426 2.553 0.001
C -1.271 1.795 0.405
C -2.270 0.837 0.873
C -1.768 -0.594 0.747
O -2.365 -1.446 0.135
N -0.617 -0.856 1.498
C 0.504 -1.049 0.935
C 0.753 -1.008 -0.545
C 2.175 -0.641 -0.871
O 3.082 -0.572 -0.085
O 2.323 -0.406 -2.187
H 0.308 3.238 -0.342
H -2.495 1.027 1.923
H -3.187 0.917 0.295
H 1.357 -1.276 1.565
H 0.076 -0.324 -1.055
H 0.563 -1.999 -0.967
H 3.256 -0.197 -2.325

18
C#CCC(=O)/N=C\CC(=O)O conformer 3, 2.79 kJ/mol
C 0.131 -1.174 2.056
C -0.587 -0.211 1.975
C -1.396 0.994 1.812
C -1.029 1.694 0.510
O -0.539 2.794 0.466
N -1.410 0.981 -0.633
C -0.577 0.355 -1.354
C 0.906 0.250 -1.120
C 1.407 -1.172 -1.160
O 2.200 -1.649 -0.397
O 0.873 -1.860 -2.190
H 0.777 -2.015 2.127
H -1.219 1.694 2.625
H -2.454 0.735 1.785
H -0.961 -0.149 -2.236
H 1.211 0.696 -0.179
H 1.407 0.781 -1.934
H 1.258 -2.745 -2.156

18
C#CCC(=O)/N=C\CC(=O)O conformer 4, 8.82 kJ/mol
C 3.723 1.797 0.662
C 3.058 0.982 0.077
C 2.260 -0.017 -0.617
C 0.894 0.485 -1.047
O 0.553 1.641 -1.045
N 0.095 -0.555 -1.560
C -1.053 -0.780 -1.065
C -1.681 -0.060 0.093
C -2.593 -0.960 0.883
O -2.907 -2.081 0.582
O -3.039 -0.342 1.991
H 4.307 2.522 1.172
H 2.768 -0.362 -1.519
H 2.120 -0.904 0.004
H -1.651 -1.564 -1.519
H -2.282 0.770 -0.288
H -0.947 0.395 0.755
H -3.624 -0.967 2.439

## C#CCC(=O)/N=C/CC(C)=O

1: C2-C3-C4-O5 -126°; C3-C4-N6-C7 -104°; N6-C7-C8-C9 -126°; C7-C8-C9-C10 168° | 0.00
2: C2-C3-C4-O5 -5°; C3-C4-N6-C7 -128°; N6-C7-C8-C9 -119°; C7-C8-C9-C10 -178° | 2.80
3: C2-C3-C4-O5 7°; C3-C4-N6-C7 131°; N6-C7-C8-C9 120°; C7-C8-C9-C10 -174° | 2.82
4: C2-C3-C4-O5 8°; C3-C4-N6-C7 138°; N6-C7-C8-C9 1°; C7-C8-C9-C10 -78° | 5.45